# Bond strengths (calculated, isolated molecules, 298.15 K, from a machine-learned potential, ±0.5 kcal/mol)

## O=C(O)CC(O)C(O)F

bond	radicals formed	bond dissociation enthalpy (kcal/mol)
C-C	[CH2]C(=O)O + O[CH]C(O)F	85.3
C-C	O=C(O)C[CH]O + O[CH]F	89.2
C-C	O=[C]O + [CH2]C(O)C(O)F	94.5
C-H	O=C(O)C[C](O)C(O)F + hydrogen atom ([H])	94.7
C-H	O=C(O)[CH]C(O)C(O)F + hydrogen atom ([H])	96.1
C-O	O=C(O)C[CH]C(O)F + hydroxyl radical ([OH])	96.6
C-H	O=C(O)CC(O)[C](O)F + hydrogen atom ([H])	101.1
C-O	O=C(O)CC(O)[CH]F + hydroxyl radical ([OH])	106.9
O-H	[O]C(F)C(O)CC(=O)O + hydrogen atom ([H])	107.9
O-H	[O]C(CC(=O)O)C(O)F + hydrogen atom ([H])	110.6
C-O	O=[C]CC(O)C(O)F + hydroxyl radical ([OH])	110.9
O-H	[O]C(=O)CC(O)C(O)F + hydrogen atom ([H])	111.7
C-F	O=C(O)CC(O)[CH]O + fluorine atom ([F])	117.0

## O=CCOB(O)O

bond	radicals formed	bond dissociation enthalpy (kcal/mol)
C-C	formyl radical ([CH]=O) + [CH2]OB(O)O	79.9
C-H	O=C[CH]OB(O)O + hydrogen atom ([H])	82.9
C-O	[CH2]C=O + [O]B(O)O	87.8
C-H	O=[C]COB(O)O + hydrogen atom ([H])	88.9
O-H	[O]B(O)OCC=O + hydrogen atom ([H])	120.5
B-O	[O]CC=O + O[B]O	136.2
B-O	O=CCO[B]O + hydroxyl radical ([OH])	150.0

## C=C(C)CC(C#N)=NO

bond	radicals formed	bond dissociation enthalpy (kcal/mol)
N-O	C=C(C)CC(=[N])C#N + hydroxyl radical ([OH])	64.8
C-H	C=C(C)[CH]C(C#N)=NO + hydrogen atom ([H])	81.6
C-C	[CH2]C(=C)C + N#C[C]=NO	84.0
O-H	C=C(C)CC(C#N)=N[O] + hydrogen atom ([H])	84.6
C-C	C=[C]C + [CH2]C(C#N)=NO	85.5
C-H	[CH2]C(=C)CC(C#N)=NO + hydrogen atom ([H])	88.9
C-C	C=[C]CC(C#N)=NO + methyl radical ([CH3])	101.1
C-H	[CH]=C(C)CC(C#N)=NO + hydrogen atom ([H])	112.5
C-C	C=C(C)C[C]=NO + [C]#N	122.4